Conformers (calculated, isolated molecules, atoms numbered as in the SMILES, hydrogens last, ±0.4 kJ/mol):

**CC(C)(C)[C@@H](N)Sc1ccc(O[C@@](N)(O)S(N)(=O)=O)c(N)c1Cl**

conformer: shape | ΔE (kJ/mol)
- 1: C1-C2-C5-N6 -67°; C2-C5-N6-H34 -63°; C2-C5-S7-C8 165°; C5-S7-C8-C9 107°; C10-C11-O12-C13 -68° | 0.00
- 2: C1-C2-C5-N6 -178°; C2-C5-N6-H34 72°; C2-C5-S7-C8 -178°; C5-S7-C8-C9 -80°; C10-C11-O12-C13 111°; hydrogen bond O15-H···O19 2.29 Å | 0.38
- 3: C1-C2-C5-N6 -178°; C2-C5-N6-H34 71°; C2-C5-S7-C8 -177°; C5-S7-C8-C9 -84°; C10-C11-O12-C13 82° | 2.42
- 4: C1-C2-C5-N6 179°; C2-C5-N6-H34 -179°; C2-C5-S7-C8 97°; C5-S7-C8-C9 55°; C10-C11-O12-C13 63°; hydrogen bond N21-H···O18 2.21 Å | 4.03
- 5: C1-C2-C5-N6 63°; C2-C5-N6-H34 64°; C2-C5-S7-C8 85°; C5-S7-C8-C9 56°; C10-C11-O12-C13 -91°; hydrogen bond O15-H···O18 2.27 Å | 10.44

**CC(C)(C)[C@@H](N)Sc1ccc(O[C@](N)(O)S(N)(=O)=O)c(N)c1Cl**

- 1: C1-C2-C5-N6 59°; C2-C5-N6-H34 70°; C2-C5-S7-C8 170°; C5-S7-C8-C9 104°; C10-C11-O12-C13 79°; hydrogen bond N21-H···O19 2.16 Å | 0.00
- 2: C1-C2-C5-N6 -178°; C2-C5-N6-H34 71°; C2-C5-S7-C8 -179°; C5-S7-C8-C9 -81°; C10-C11-O12-C13 89° | 5.65
- 3: C1-C2-C5-N6 172°; C2-C5-N6-H34 71°; C2-C5-S7-C8 154°; C5-S7-C8-C9 19°; C10-C11-O12-C13 90° | 8.20
- 4: C1-C2-C5-N6 61°; C2-C5-N6-H34 -171°; C2-C5-S7-C8 173°; C5-S7-C8-C9 104°; C10-C11-O12-C13 87° | 8.24
- 5: C1-C2-C5-N6 177°; C2-C5-N6-H34 72°; C2-C5-S7-C8 99°; C5-S7-C8-C9 56°; C10-C11-O12-C13 -65°; hydrogen bond O15-H···O18 2.27 Å | 23.63

**CC(C)(C)[C@@H](N)c1ccccc1**

- 1: C1-C2-C5-N6 -63°; C2-C5-N6-H23 -67°; C2-C5-C7-C8 -86° | 0.00
- 2: C1-C2-C5-N6 -61°; C2-C5-N6-H23 64°; C2-C5-C7-C8 97° | 10.46
- 3: C1-C2-C5-N6 -64°; C2-C5-N6-H23 -61°; C2-C5-C7-C8 91° | 10.47

**CC(C)(C)[C@@H](N)c1cn[nH]c1OC(F)(F)F**

- 1: C1-C2-C5-N6 176°; C2-C5-N6-H27 176°; C2-C5-C7-C8 -84°; N10-C11-O12-C13 -87°; C11-O12-C13-F14 -178° | 0.00
- 2: C1-C2-C5-N6 176°; C2-C5-N6-H27 175°; C2-C5-C7-C8 -81°; N10-C11-O12-C13 56°; C11-O12-C13-F14 53° | 3.45
- 3: C1-C2-C5-N6 178°; C2-C5-N6-H27 72°; C2-C5-C7-C8 -79°; N10-C11-O12-C13 58°; C11-O12-C13-F14 53° | 7.70
- 4: C1-C2-C5-N6 -180°; C2-C5-N6-H27 75°; C2-C5-C7-C8 95°; N10-C11-O12-C13 -50°; C11-O12-C13-F14 -51° | 9.75

**CC(C)(C)[C@@H](N)c1ncnc(Cl)c1Nc1ccns1**

- 1: C1-C2-C5-N6 -62°; C2-C5-N6-H30 -50°; C2-C5-C7-N8 93°; C11-C13-N14-C15 -62°; C13-N14-C15-C16 1°; hydrogen bond N14-H···N6 1.92 Å | 0.00
- 2: C1-C2-C5-N6 180°; C2-C5-N6-H30 -50°; C2-C5-C7-N8 94°; C11-C13-N14-C15 -63°; C13-N14-C15-C16 179°; hydrogen bond N14-H···N6 1.95 Å | 3.87
- 3: C1-C2-C5-N6 -52°; C2-C5-N6-H30 -161°; C2-C5-C7-N8 -79°; C11-C13-N14-C15 -108°; C13-N14-C15-C16 179° | 4.09
- 4: C1-C2-C5-N6 -57°; C2-C5-N6-H30 68°; C2-C5-C7-N8 -78°; C11-C13-N14-C15 -113°; C13-N14-C15-C16 -15° | 4.61

**CC(C)(C)[C@@H](N)n1ccc(OCC#N)n1**

- 1: C1-C2-C5-N6 -50°; C2-C5-N6-H26 -173°; C2-C5-N7-C8 101°; C9-C10-O11-C12 -176°; C10-O11-C12-C13 70° | 0.00
- 2: C1-C2-C5-N6 -52°; C2-C5-N6-H26 72°; C2-C5-N7-C8 105°; C9-C10-O11-C12 177°; C10-O11-C12-C13 -71° | 1.07
- 3: C1-C2-C5-N6 70°; C2-C5-N6-H26 -172°; C2-C5-N7-C8 102°; C9-C10-O11-C12 180°; C10-O11-C12-C13 -180° | 4.61